Electron affinities of radicals, calculated (isolated molecules, 298.15 K, machine-learned potential, ±0.5 kcal/mol):

radical: anion; electron affinity (kcal/mol)
[CH2]C(=O)NCN=C=S: [CH2-]C(=O)NCN=C=S; 49.7
COC(=O)[CH]N=C=S: COC(=O)[CH-]N=C=S; 53.9
[CH2]C(=O)CCN=C=S: [CH2-]C(=O)CCN=C=S; 56.0
CS(=O)(=O)[CH]N=C=S: CS(=O)(=O)[CH-]N=C=S; 61.4
[CH2]S(=O)(=O)CN=C=S: [CH2-]S(=O)(=O)CN=C=S; 66.5
CC(=O)[N]CN=C=S: CC(=O)[N-]CN=C=S; 79.9